**Reaction enthalpies from bond strengths, calculated (isolated molecules, 298.15 K, bond dissociation enthalpies in kJ/mol, machine-learned potential, ±1.8 kJ/mol)**

C#CC=C(C)O + water, O -> C#CC=C(O)O + methane, C
Broken: C-C in C#CC=C(C)O 454, O-H in water, O 496
Formed: C-O in C#CC=C(O)O 495, C-H in methane, C 438
ΔH = 950 - 933 = 17 kJ/mol